Calculated positions (Å), relaxed positions (Å), forces (eV/Å, ±0.009) and work on the way back, half of force times distance (eV), distorted molecules. Atoms in the order of the SMILES, hydrogens last

C[S@](=O)NC(=S)Nc1ccccc1

{"atoms": ["C", "S", "O", "N", "C", "S", "N", "C", "C", "C", "C", "C", "C", "H", "H", "H", "H", "H", "H", "H", "H", "H", "H"],
 "positions": [[-1.138, -1.034, 3.676], [-1.773, 0.284, 2.645], [-2.951, -0.27, 1.963], [-0.566, 0.198, 1.424], [0.571, 0.933, 1.454], [1.124, 1.632, 2.859], [1.256, 1.044, 0.287], [0.88, 0.542, -0.982], [1.501, -0.159, -1.834], [1.447, -0.703, -2.964], [0.19, -0.437, -3.496], [-0.715, 0.331, -2.774], [-0.37, 0.838, -1.526], [-0.146, -0.752, 4.02], [-1.122, -1.941, 3.076], [-1.828, -1.135, 4.512], [-0.913, -0.217, 0.568], [2.171, 1.448, 0.398], [2.758, -0.448, -1.274], [2.159, -1.296, -3.521], [-0.079, -0.822, -4.469], [-1.688, 0.557, -3.186], [-1.057, 1.473, -0.984]],
 "relaxed_positions": [[-1.138, -1.034, 3.676], [-1.773, 0.284, 2.645], [-2.951, -0.27, 1.963], [-0.566, 0.198, 1.424], [0.571, 0.933, 1.454], [1.124, 1.632, 2.859], [1.256, 1.044, 0.287], [0.88, 0.542, -0.982], [1.79, -0.226, -1.705], [1.447, -0.703, -2.964], [0.19, -0.437, -3.496], [-0.715, 0.331, -2.774], [-0.37, 0.838, -1.526], [-0.146, -0.752, 4.02], [-1.122, -1.941, 3.076], [-1.828, -1.135, 4.512], [-0.913, -0.217, 0.568], [2.171, 1.448, 0.398], [2.758, -0.448, -1.274], [2.159, -1.296, -3.521], [-0.079, -0.822, -4.469], [-1.688, 0.557, -3.186], [-1.057, 1.473, -0.984]],
 "forces": [[0.003, 0.001, 0.013], [-0.052, -0.016, 0.022], [0.028, 0.01, 0.008], [0.044, 0.012, -0.033], [-0.109, -0.091, 0.077], [-0.007, -0.001, -0.08], [0.53, -0.36, -0.53], [-5.696, 3.819, 2.743], [13.601, -2.715, 6.678], [-2.995, -2.126, -6.852], [-0.75, -0.42, -1.451], [-0.167, 0.059, -0.017], [-1.171, 0.797, 0.465], [-0.007, -0.007, 0.001], [-0.006, -0.004, 0.0], [0.017, 0.012, -0.018], [-0.013, -0.007, -0.007], [0.09, -0.043, -0.047], [-3.156, 0.8, -1.33], [0.18, 0.189, 0.501], [-0.183, 0.043, -0.067], [0.025, -0.01, -0.002], [-0.208, 0.056, -0.072]],
 "work": [[0.0], [0.0], [0.0], [0.0], [0.0], [0.0], [0.0], [0.0], [2.487], [0.0], [0.0], [0.0], [0.0], [0.0], [0.0], [0.0], [0.0], [0.0], [0.0], [0.0], [0.0], [0.0], [0.0]]}

Sum of the work: 2.487 eV. Energy above the relaxed shape: 2.908 eV

CSc1ccc(-c2ccc(C(F)(F)F)cc2)s1

{"atoms": ["C", "S", "C", "C", "C", "C", "C", "C", "C", "C", "C", "F", "F", "F", "C", "C", "S", "H", "H", "H", "H", "H", "H", "H", "H", "H"],
 "positions": [[-3.48, -1.814, 3.768], [-1.732, -2.002, 4.222], [-0.994, -1.699, 2.668], [-0.552, -2.671, 1.797], [0.016, -2.105, 0.621], [0.042, -0.739, 0.633], [0.558, 0.168, -0.39], [0.968, 1.481, -0.087], [1.408, 2.348, -1.096], [1.54, 1.912, -2.444], [1.992, 2.846, -3.42], [1.099, 3.744, -3.753], [2.345, 2.216, -4.579], [3.064, 3.505, -3.008], [1.114, 0.575, -2.735], [0.653, -0.234, -1.698], [-0.646, -0.138, 2.09], [-3.675, -0.797, 3.412], [-4.028, -1.948, 4.705], [-3.708, -2.564, 3.064], [-0.637, -3.752, 2.01], [0.437, -2.667, -0.216], [0.929, 1.819, 0.914], [1.796, 3.327, -0.825], [1.203, 0.29, -3.691], [0.297, -1.187, -2.028]],
 "relaxed_positions": [[-3.472, -1.801, 3.784], [-1.727, -1.966, 4.232], [-0.982, -1.711, 2.673], [-0.549, -2.659, 1.782], [0.03, -2.096, 0.619], [0.038, -0.722, 0.629], [0.551, 0.184, -0.401], [0.975, 1.478, -0.079], [1.457, 2.329, -1.061], [1.53, 1.894, -2.38], [2.021, 2.842, -3.432], [1.093, 3.758, -3.744], [2.347, 2.215, -4.566], [3.103, 3.518, -3.023], [1.114, 0.612, -2.717], [0.623, -0.233, -1.733], [-0.664, -0.123, 2.083], [-3.674, -0.808, 3.393], [-4.039, -1.949, 4.701], [-3.75, -2.559, 3.057], [-0.642, -3.718, 1.972], [0.448, -2.681, -0.187], [0.942, 1.814, 0.949], [1.787, 3.325, -0.801], [1.167, 0.279, -3.743], [0.276, -1.221, -2.003]],
 "forces": [[0.441, 1.073, 1.201], [-0.031, 0.252, 0.043], [0.183, -0.932, 0.136], [-0.075, -0.381, -0.15], [0.263, -0.614, -0.282], [-0.017, 0.334, 0.156], [0.155, 0.788, 0.611], [-0.058, -0.134, -1.381], [0.598, -0.567, -0.348], [-1.936, -2.757, 3.212], [1.35, -0.069, -2.236], [-0.988, 0.859, -0.227], [-0.1, 0.175, 0.352], [0.682, 0.445, 0.228], [0.632, 3.193, 3.731], [-0.015, -0.187, -1.906], [-0.067, 0.549, -0.062], [0.057, -0.347, -0.107], [-0.013, -0.138, -0.255], [-0.54, -0.683, -0.811], [0.024, 0.859, -0.189], [-0.196, 0.061, 0.416], [0.021, 0.359, 0.85], [-0.294, -0.095, -0.028], [0.06, -1.459, -3.221], [-0.134, -0.583, 0.264]],
 "work": [[0.018], [0.005], [0.007], [-0.001], [-0.001], [0.003], [0.002], [-0.006], [0.014], [0.137], [0.033], [0.008], [0.002], [0.014], [0.093], [0.033], [0.005], [0.003], [0.001], [0.012], [0.018], [0.005], [0.014], [0.001], [0.091], [0.015]]}

Sum of the work: 0.527 eV. Energy above the relaxed shape: 0.512 eV